**Computed conformers (isolated molecules, atoms numbered as in the SMILES, hydrogens last, machine-learned potential, ±0.4 kJ/mol)**

C=CCC(=O)OC(=O)COC:

| conformer | shape | relative energy (kJ/mol) |
| --- | --- | --- |
| 1 | C1-C2-C3-C4 -127°; C2-C3-C4-O5 -3°; C3-C4-O6-C7 -154°; C4-O6-C7-O8 -144°; O6-C7-C9-O10 26° | 0.0 |
| 2 | C1-C2-C3-C4 -129°; C2-C3-C4-O5 -11°; C3-C4-O6-C7 156°; C4-O6-C7-O8 141°; O6-C7-C9-O10 -26° | 0.6 |
| 3 | C1-C2-C3-C4 -128°; C2-C3-C4-O5 -3°; C3-C4-O6-C7 -159°; C4-O6-C7-O8 -138°; O6-C7-C9-O10 24° | 1.7 |
| 4 | C1-C2-C3-C4 120°; C2-C3-C4-O5 131°; C3-C4-O6-C7 -46°; C4-O6-C7-O8 -17°; O6-C7-C9-O10 175° | 2.1 |

C=CCC(=O)OC(=O)COC(C)=O:

| conformer | shape | relative energy (kJ/mol) |
| --- | --- | --- |
| 1 | C1-C2-C3-C4 115°; C2-C3-C4-O5 129°; C3-C4-O6-C7 -48°; C4-O6-C7-O8 -16°; O6-C7-C9-O10 171° | 0.0 |
| 2 | C1-C2-C3-C4 -127°; C2-C3-C4-O5 -27°; C3-C4-O6-C7 42°; C4-O6-C7-O8 15°; O6-C7-C9-O10 167° | 3.4 |
| 3 | C1-C2-C3-C4 -126°; C2-C3-C4-O5 -13°; C3-C4-O6-C7 -74°; C4-O6-C7-O8 -5°; O6-C7-C9-O10 -171° | 3.8 |
| 4 | C1-C2-C3-C4 -128°; C2-C3-C4-O5 -13°; C3-C4-O6-C7 -172°; C4-O6-C7-O8 -156°; O6-C7-C9-O10 158° | 4.3 |
| 5 | C1-C2-C3-C4 123°; C2-C3-C4-O5 138°; C3-C4-O6-C7 -49°; C4-O6-C7-O8 -15°; O6-C7-C9-O10 7° | 5.9 |

C=CCC(=O)OC(=O)CS:

| conformer | shape | relative energy (kJ/mol) |
| --- | --- | --- |
| 1 | C1-C2-C3-C4 -116°; C2-C3-C4-O5 108°; C3-C4-O6-C7 167°; C4-O6-C7-O8 146°; O6-C7-C9-S10 -48° | 0.0 |
| 2 | C1-C2-C3-C4 129°; C2-C3-C4-O5 25°; C3-C4-O6-C7 -37°; C4-O6-C7-O8 -16°; O6-C7-C9-S10 -72° | 1.4 |
| 3 | C1-C2-C3-C4 -128°; C2-C3-C4-O5 -11°; C3-C4-O6-C7 -174°; C4-O6-C7-O8 -141°; O6-C7-C9-S10 -117° | 3.9 |
| 4 | C1-C2-C3-C4 -128°; C2-C3-C4-O5 -10°; C3-C4-O6-C7 -175°; C4-O6-C7-O8 -138°; O6-C7-C9-S10 134° | 4.1 |
| 5 | C1-C2-C3-C4 -113°; C2-C3-C4-O5 -82°; C3-C4-O6-C7 -169°; C4-O6-C7-O8 -133°; O6-C7-C9-S10 122° | 5.2 |

C=CCC(=O)OC(=O)CSC:

| conformer | shape | relative energy (kJ/mol) |
| --- | --- | --- |
| 1 | C1-C2-C3-C4 -128°; C2-C3-C4-O5 -8°; C3-C4-O6-C7 164°; C4-O6-C7-O8 -51°; O6-C7-C9-S10 -74° | 0.0 |
| 2 | C1-C2-C3-C4 -120°; C2-C3-C4-O5 -91°; C3-C4-O6-C7 174°; C4-O6-C7-O8 -57°; O6-C7-C9-S10 -74° | 2.7 |
| 3 | C1-C2-C3-C4 -127°; C2-C3-C4-O5 -12°; C3-C4-O6-C7 -72°; C4-O6-C7-O8 -8°; O6-C7-C9-S10 -91° | 3.3 |
| 4 | C1-C2-C3-C4 -118°; C2-C3-C4-O5 -135°; C3-C4-O6-C7 53°; C4-O6-C7-O8 13°; O6-C7-C9-S10 -85° | 4.8 |
| 5 | C1-C2-C3-C4 -127°; C2-C3-C4-O5 -27°; C3-C4-O6-C7 47°; C4-O6-C7-O8 6°; O6-C7-C9-S10 -88° | 7.7 |

C=CCC(=O)OC(=O)Cc1ccc(C#N)cc1:

| conformer | shape | relative energy (kJ/mol) |
| --- | --- | --- |
| 1 | C1-C2-C3-C4 -123°; C2-C3-C4-O5 -8°; C3-C4-O6-C7 -159°; C4-O6-C7-O8 -142°; O6-C7-C9-C10 38° | 0.0 |
| 2 | C1-C2-C3-C4 -130°; C2-C3-C4-O5 -12°; C3-C4-O6-C7 162°; C4-O6-C7-O8 140°; O6-C7-C9-C10 -38° | 2.3 |
| 3 | C1-C2-C3-C4 119°; C2-C3-C4-O5 -126°; C3-C4-O6-C7 165°; C4-O6-C7-O8 139°; O6-C7-C9-C10 -40° | 4.2 |
| 4 | C1-C2-C3-C4 -116°; C2-C3-C4-O5 -132°; C3-C4-O6-C7 46°; C4-O6-C7-O8 20°; O6-C7-C9-C10 168° | 4.5 |

C=CCC(=O)OC(=O)Cc1ccc(C)cc1:

| conformer | shape | relative energy (kJ/mol) |
| --- | --- | --- |
| 1 | C1-C2-C3-C4 -124°; C2-C3-C4-O5 -1°; C3-C4-O6-C7 -152°; C4-O6-C7-O8 -145°; O6-C7-C9-C10 37° | 0.0 |
| 2 | C1-C2-C3-C4 -125°; C2-C3-C4-O5 -29°; C3-C4-O6-C7 41°; C4-O6-C7-O8 23°; O6-C7-C9-C10 79° | 5.5 |
| 3 | C1-C2-C3-C4 -127°; C2-C3-C4-O5 -13°; C3-C4-O6-C7 -69°; C4-O6-C7-O8 -11°; O6-C7-C9-C10 -80° | 6.7 |
| 4 | C1-C2-C3-C4 -127°; C2-C3-C4-O5 -12°; C3-C4-O6-C7 -69°; C4-O6-C7-O8 -10°; O6-C7-C9-C10 -82° | 6.8 |
| 5 | C1-C2-C3-C4 -6°; C2-C3-C4-O5 -13°; C3-C4-O6-C7 152°; C4-O6-C7-O8 144°; O6-C7-C9-C10 -37° | 8.4 |